Distorted molecules, calculated positions (Å), relaxed positions (Å), forces (eV/Å, ±0.009) and work on the way back, half of force times distance (eV). Atoms in the order of the SMILES, hydrogens last

**C#CC[C@@](O)(CC(C)(C)C)OC**

atom,x (Å),y (Å),z (Å),x0 (Å),y0 (Å),z0 (Å),Fx (eV/Å),Fy (eV/Å),Fz (eV/Å),work (eV)
C1,2.977,-0.084,-2.420,2.971,-0.060,-2.403,3.794,-5.667,-5.375,-0.125
C2,2.529,0.661,-1.684,2.450,0.670,-1.598,-5.629,7.483,7.334,0.571
C3,1.706,1.622,-0.677,1.817,1.543,-0.618,5.239,-3.590,3.076,0.523
C4,0.650,0.772,0.254,0.753,0.834,0.236,6.111,4.240,1.466,0.433
O5,0.432,1.872,1.258,0.442,1.799,1.220,-3.496,-2.728,0.904,0.065
C6,-0.376,0.384,-0.588,-0.454,0.470,-0.630,-5.093,2.676,-4.464,0.407
C7,-1.528,-0.421,-0.094,-1.549,-0.469,-0.084,-0.469,-2.695,1.187,0.076
C8,-2.003,-0.103,1.368,-1.977,-0.122,1.342,-0.648,-1.541,-1.030,0.020
C9,-2.704,-0.248,-0.982,-2.760,-0.304,-1.005,-3.937,-1.764,2.806,0.127
C10,-1.131,-1.938,-0.173,-1.109,-1.932,-0.135,2.292,-0.766,1.671,0.055
O11,1.257,-0.309,0.851,1.229,-0.346,0.826,-4.400,-1.509,-2.466,0.120
C12,2.401,-0.223,1.426,2.436,-0.217,1.560,1.031,1.950,9.136,0.636
H13,3.498,-0.784,-3.040,3.432,-0.701,-3.113,-0.276,0.271,0.125,0.016
H14,2.572,2.067,0.187,2.567,1.966,0.050,-2.501,-1.269,-2.673,0.253
H15,1.336,2.455,-1.149,1.332,2.381,-1.118,-1.214,1.600,-1.121,-0.074
H16,-0.411,1.579,1.846,-0.312,1.475,1.718,3.014,0.999,-2.051,0.229
H17,-0.042,0.050,-1.672,-0.073,0.030,-1.554,-0.392,0.426,2.385,0.143
H18,-0.908,1.471,-0.779,-0.913,1.425,-0.898,1.260,-2.224,-0.026,0.050
H19,-1.263,-0.234,2.109,-1.173,-0.311,2.055,1.327,-0.273,0.661,0.052
H20,-2.782,-0.897,1.676,-2.823,-0.744,1.638,0.639,1.755,-0.666,0.134
H21,-2.288,0.940,1.407,-2.301,0.920,1.419,-0.885,0.055,0.120,0.006
H22,-2.508,-0.395,-1.938,-2.493,-0.519,-2.040,1.502,-1.213,-4.475,0.315
H23,-3.156,0.713,-1.057,-3.152,0.715,-0.961,-0.409,1.061,0.911,0.044
H24,-3.606,-1.069,-0.776,-3.558,-0.988,-0.713,2.277,2.156,-0.122,0.138
H25,-1.952,-2.611,0.231,-1.934,-2.578,0.170,1.001,0.778,-0.673,0.042
H26,-0.165,-2.031,0.553,-0.259,-2.114,0.517,-2.363,-0.141,-1.607,0.146
H27,-0.731,-2.309,-1.188,-0.822,-2.209,-1.151,-0.998,0.797,1.347,0.110
H28,2.366,0.668,2.317,2.389,0.625,2.250,0.330,-1.799,-2.302,0.120
H29,3.236,-0.098,0.929,3.293,-0.103,0.894,3.809,1.050,-3.415,0.166
H30,2.663,-1.066,2.103,2.549,-1.139,2.122,-0.916,-0.120,-0.667,0.050

Sum of the work: 4.847 eV. Energy above the relaxed shape: 5.024 eV

**C=C[C@@H](N/C=C\[C@@H]1CO1)c1ccncc1**

atom,x (Å),y (Å),z (Å),x0 (Å),y0 (Å),z0 (Å),Fx (eV/Å),Fy (eV/Å),Fz (eV/Å),work (eV)
C1,2.670,0.369,-2.010,2.670,0.369,-2.010,0.042,-0.007,0.005,0.000
C2,1.389,0.179,-1.709,1.389,0.179,-1.709,-0.028,0.006,0.023,0.000
C3,0.908,-0.229,-0.345,0.908,-0.229,-0.345,-0.076,0.034,-0.048,0.000
N4,-0.013,0.788,0.144,-0.013,0.788,0.144,0.020,0.024,0.007,0.000
C5,-0.488,0.650,1.439,-0.488,0.650,1.439,-0.009,0.030,0.008,0.000
C6,-0.882,1.638,2.259,-0.882,1.638,2.259,0.005,-0.046,0.008,0.000
C7,-0.861,3.085,1.963,-0.861,3.085,1.963,-0.001,0.010,-0.017,0.000
C8,-1.532,3.669,0.795,-1.532,3.669,0.795,0.012,-0.006,0.006,0.000
O9,-0.105,3.537,0.821,-0.105,3.537,0.821,-0.009,0.003,0.014,0.000
C10,0.234,-1.583,-0.433,0.234,-1.583,-0.433,-0.241,-0.402,-0.044,0.000
C11,0.957,-2.747,-0.198,0.957,-2.747,-0.198,0.021,0.035,0.016,0.000
C12,0.326,-3.977,-0.341,0.326,-3.977,-0.341,-0.574,0.478,-0.183,0.000
N13,-0.952,-4.118,-0.698,-0.952,-4.118,-0.698,-2.045,0.592,-0.593,0.000
C14,-1.762,-3.010,-0.958,-1.638,-2.994,-0.923,11.191,1.460,3.114,0.760
C15,-1.100,-1.718,-0.804,-1.100,-1.718,-0.804,-2.121,-1.476,-0.583,0.000
H16,2.978,0.652,-3.006,2.978,0.652,-3.006,0.000,0.004,0.006,0.000
H17,3.445,0.242,-1.264,3.445,0.242,-1.264,-0.015,0.007,-0.020,0.000
H18,0.616,0.310,-2.459,0.616,0.310,-2.459,0.003,-0.010,0.004,0.000
H19,1.783,-0.331,0.309,1.783,-0.331,0.309,-0.004,-0.018,-0.002,0.000
H20,0.288,1.732,-0.057,0.288,1.732,-0.057,-0.001,-0.003,0.000,0.000
H21,-0.575,-0.375,1.778,-0.575,-0.375,1.778,-0.001,-0.006,0.005,0.000
H22,-1.265,1.358,3.231,-1.265,1.358,3.231,0.006,0.009,-0.022,0.000
H23,-0.742,3.732,2.824,-0.742,3.732,2.824,0.002,0.007,0.010,0.000
H24,-2.034,3.002,0.105,-2.034,3.002,0.105,-0.003,0.000,-0.008,0.000
H25,-1.891,4.689,0.834,-1.891,4.689,0.834,-0.002,0.001,-0.002,0.000
H26,1.997,-2.701,0.096,1.997,-2.701,0.096,0.009,0.007,-0.003,0.000
H27,0.873,-4.893,-0.158,0.873,-4.893,-0.158,-0.054,-0.028,-0.013,0.000
H28,-2.673,-3.121,-1.209,-2.673,-3.121,-1.209,-6.262,-0.938,-1.726,0.000
H29,-1.709,-0.844,-0.986,-1.709,-0.844,-0.986,0.133,0.234,0.037,0.000

Sum of the work: 0.760 eV. Energy above the relaxed shape: 0.718 eV